Conformers, calculated (gas phase, atoms numbered as in the SMILES, hydrogens last, ±0.1 kcal/mol):

**COC(=O)c1ccc(CNCN)c(F)c1**

{"conformer": "1", "shape": "C1-O2-C3-O4 0°; O2-C3-C5-C6 -1°; C7-C8-C9-N10 109°; C8-C9-N10-C11 -59°; C9-N10-C11-N12 -174°", "delta_e_kcal_per_mol": 0.00}
{"conformer": "2", "shape": "C1-O2-C3-O4 0°; O2-C3-C5-C6 -178°; C7-C8-C9-N10 20°; C8-C9-N10-C11 80°; C9-N10-C11-N12 -178°", "delta_e_kcal_per_mol": 0.48}
{"conformer": "3", "shape": "C1-O2-C3-O4 0°; O2-C3-C5-C6 180°; C7-C8-C9-N10 -14°; C8-C9-N10-C11 176°; C9-N10-C11-N12 -78°", "delta_e_kcal_per_mol": 0.54}
{"conformer": "4", "shape": "C1-O2-C3-O4 0°; O2-C3-C5-C6 -3°; C7-C8-C9-N10 -20°; C8-C9-N10-C11 -81°; C9-N10-C11-N12 -177°", "delta_e_kcal_per_mol": 0.57}
{"conformer": "5", "shape": "C1-O2-C3-O4 0°; O2-C3-C5-C6 1°; C7-C8-C9-N10 11°; C8-C9-N10-C11 -177°; C9-N10-C11-N12 -177°", "delta_e_kcal_per_mol": 0.65}

**COC(=O)c1ccc(Cc2cc(C)[nH]c2OCC(C)=O)cc1**

{"conformer": "1", "shape": "C1-O2-C3-O4 1°; O2-C3-C5-C6 -180°; C7-C8-C9-C10 63°; C8-C9-C10-C11 -126°; N14-C15-O16-C17 84°; hydrogen bond N14-H···O20 2.15 Å", "delta_e_kcal_per_mol": 0.00}
{"conformer": "2", "shape": "C1-O2-C3-O4 -1°; O2-C3-C5-C6 2°; C7-C8-C9-C10 118°; C8-C9-C10-C11 123°; N14-C15-O16-C17 -85°; hydrogen bond N14-H···O20 2.15 Å", "delta_e_kcal_per_mol": 0.01}
{"conformer": "3", "shape": "C1-O2-C3-O4 1°; O2-C3-C5-C6 1°; C7-C8-C9-C10 -115°; C8-C9-C10-C11 -125°; N14-C15-O16-C17 85°; hydrogen bond N14-H···O20 2.16 Å", "delta_e_kcal_per_mol": 0.05}
{"conformer": "4", "shape": "C1-O2-C3-O4 0°; O2-C3-C5-C6 -178°; C7-C8-C9-C10 -114°; C8-C9-C10-C11 67°; N14-C15-O16-C17 85°; hydrogen bond N14-H···O20 2.16 Å", "delta_e_kcal_per_mol": 2.03}

**COC(=O)c1ccc(Cl)c(C(C)C)c1**

{"conformer": "1", "shape": "C1-O2-C3-O4 0°; O2-C3-C5-C6 0°; C8-C10-C11-C12 81°", "delta_e_kcal_per_mol": 0.00}
{"conformer": "2", "shape": "C1-O2-C3-O4 0°; O2-C3-C5-C6 -178°; C8-C10-C11-C12 -155°", "delta_e_kcal_per_mol": 0.11}
{"conformer": "3", "shape": "C1-O2-C3-O4 0°; O2-C3-C5-C6 0°; C8-C10-C11-C12 -125°", "delta_e_kcal_per_mol": 0.43}
{"conformer": "4", "shape": "C1-O2-C3-O4 0°; O2-C3-C5-C6 0°; C8-C10-C11-C12 64°", "delta_e_kcal_per_mol": 1.90}

**COC(=O)c1ccc(Cl)cc1N(B(O)O)C(C)=O**

{"conformer": "1", "shape": "C1-O2-C3-O4 -1°; O2-C3-C5-C6 27°; C10-C11-N12-B13 82°; C11-N12-B13-O14 -3°; N12-B13-O14-H25 3°", "delta_e_kcal_per_mol": 0.00}
{"conformer": "2", "shape": "C1-O2-C3-O4 -3°; O2-C3-C5-C6 160°; C10-C11-N12-B13 -81°; C11-N12-B13-O14 4°; N12-B13-O14-H25 -1°", "delta_e_kcal_per_mol": 0.60}
{"conformer": "3", "shape": "C1-O2-C3-O4 0°; O2-C3-C5-C6 19°; C10-C11-N12-B13 115°; C11-N12-B13-O14 165°; N12-B13-O14-H25 176°", "delta_e_kcal_per_mol": 2.93}
{"conformer": "4", "shape": "C1-O2-C3-O4 0°; O2-C3-C5-C6 14°; C10-C11-N12-B13 82°; C11-N12-B13-O14 -1°; N12-B13-O14-H25 3°", "delta_e_kcal_per_mol": 4.30}
{"conformer": "5", "shape": "C1-O2-C3-O4 -2°; O2-C3-C5-C6 163°; C10-C11-N12-B13 -90°; C11-N12-B13-O14 -173°; N12-B13-O14-H25 -179°", "delta_e_kcal_per_mol": 4.58}